Tautomeric equilibria, calculated (gas phase, 298.15 K, ±0.4 kcal/mol):

tautomer A,tautomer B,ΔH (A to B) (kcal/mol),ΔG (A to B) (kcal/mol)
CSCCC(C)C(N)=O,CSCCC(C)=C(N)O,23.8,23.5
CSCCC(C)C(N)=O,CSCCC(C)C(=N)O,13.3,12.9
C=CC(C(=O)O)S(C)=O,C=CC(=C(O)O)S(C)=O,11.3,11.5
C=CC1CC(C)OC1=O,C=CC1=C(O)OC(C)C1,17.5,17.1